Computed positions (Å), a relaxed molecule. Atoms in no particular order

| atom | x (Å) | y (Å) | z (Å) |
| --- | --- | --- | --- |
| C1 | 0.647 | 0.547 | -0.704 |
| C2 | -1.523 | -2.060 | 1.086 |
| H3 | 1.093 | -1.483 | -0.178 |
| H4 | -0.793 | -2.827 | 1.344 |
| N5 | 2.110 | 0.883 | -0.682 |
| O6 | 2.499 | 1.608 | 0.221 |
| H7 | -1.682 | -1.448 | 1.974 |
| H8 | 0.637 | -0.464 | 1.194 |
| O9 | -1.666 | -0.857 | -0.970 |
| C10 | 0.425 | -0.683 | 0.148 |
| O11 | 2.807 | 0.365 | -1.535 |
| H12 | -0.523 | 3.512 | -0.596 |
| H13 | -2.461 | -2.514 | 0.783 |
| H14 | 0.390 | 0.364 | -1.743 |
| O15 | -0.793 | 1.714 | 0.831 |
| O16 | -0.022 | 2.786 | -0.989 |
| C17 | -0.138 | 1.733 | -0.173 |
| C18 | -1.004 | -1.174 | -0.007 |

SMILES: CC(=O)C[C@@H](C(=O)O)[N+](=O)[O-]